**Bond dissociation enthalpies (computed, gas phase, 298.15 K, ±3 kJ/mol)**

**O=c1cc(-c2cccs2)oc2ccccc12**

bond: radicals formed | bond dissociation enthalpy (kJ/mol)
- C-H: O=c1cc(-c2cccs2)oc2c[c]ccc12 + [H] (hydrogen atom) | 473
- C-H: O=c1cc(-c2cccs2)oc2cc[c]cc12 + [H] (hydrogen atom) | 475
- C-H: O=c1cc(-c2cccs2)oc2[c]cccc12 + [H] (hydrogen atom) | 481
- C-H: O=c1cc(-c2cccs2)oc2ccc[c]c12 + [H] (hydrogen atom) | 483
- C-H: O=c1cc(-c2c[c]cs2)oc2ccccc12 + [H] (hydrogen atom) | 485
- C-H: O=c1[c]c(-c2cccs2)oc2ccccc12 + [H] (hydrogen atom) | 488
- C-H: O=c1cc(-c2[c]ccs2)oc2ccccc12 + [H] (hydrogen atom) | 488
- C-H: O=c1cc(-c2cc[c]s2)oc2ccccc12 + [H] (hydrogen atom) | 493
- C-C: O=c1c[c]oc2ccccc12 + [c]1cccs1 | 523

**O=c1cc(-c2ccncc2)oc2ccccc12**

- C-H: O=c1cc(-c2c[c]ncc2)oc2ccccc12 + [H] (hydrogen atom) | 450
- C-H: O=c1cc(-c2[c]cncc2)oc2ccccc12 + [H] (hydrogen atom) | 472
- C-H: O=c1cc(-c2ccncc2)oc2c[c]ccc12 + [H] (hydrogen atom) | 474
- C-H: O=c1cc(-c2ccncc2)oc2cc[c]cc12 + [H] (hydrogen atom) | 475
- C-H: O=c1cc(-c2ccncc2)oc2[c]cccc12 + [H] (hydrogen atom) | 482
- C-H: O=c1cc(-c2ccncc2)oc2ccc[c]c12 + [H] (hydrogen atom) | 483
- C-H: O=c1[c]c(-c2ccncc2)oc2ccccc12 + [H] (hydrogen atom) | 484
- C-C: O=c1c[c]oc2ccccc12 + [c]1ccncc1 | 495

**O=c1cc(B(O)O)oc2ccccc12**

- C-H: O=c1cc(B(O)O)oc2c[c]ccc12 + [H] (hydrogen atom) | 473
- C-H: O=c1cc(B(O)O)oc2cc[c]cc12 + [H] (hydrogen atom) | 475
- C-H: O=c1cc(B(O)O)oc2[c]cccc12 + [H] (hydrogen atom) | 481
- C-H: O=c1cc(B(O)O)oc2ccc[c]c12 + [H] (hydrogen atom) | 483
- C-H: O=c1[c]c(B(O)O)oc2ccccc12 + [H] (hydrogen atom) | 489
- O-H: [O]B(O)c1cc(=O)c2ccccc2o1 + [H] (hydrogen atom) | 496
- C-B: O=c1c[c]oc2ccccc12 + O[B]O | 497
- B-O: O=c1cc([B]O)oc2ccccc12 + [OH] (hydroxyl radical) | 635

**O=c1cc(Br)oc2ccccc12**

- C-Br: O=c1c[c]oc2ccccc12 + [Br] (bromine atom) | 333
- C-H: O=c1cc(Br)oc2c[c]ccc12 + [H] (hydrogen atom) | 474
- C-H: O=c1cc(Br)oc2cc[c]cc12 + [H] (hydrogen atom) | 476
- C-H: O=c1cc(Br)oc2[c]cccc12 + [H] (hydrogen atom) | 483
- C-H: O=c1cc(Br)oc2ccc[c]c12 + [H] (hydrogen atom) | 484
- C-H: O=c1[c]c(Br)oc2ccccc12 + [H] (hydrogen atom) | 491